Deprotonation enthalpies of O=C(Cc1cccnc1)N1CCc2nncnc2C1 (computed, gas phase, 298.15 K, ±3 kJ/mol)

{"ion_formed": "O=C([CH-]c1cccnc1)N1CCc2nncnc2C1", "atom": "C", "deprotonation_enthalpy_kj_per_mol": 1446}